**Calculated conformers (isolated molecules, atoms numbered as in the SMILES, hydrogens last, machine-learned potential, ±0.1 kcal/mol)**

C=C[C@@H]1O[C@H]1O

conformer: shape, energy above the lowest (kcal/mol)
- 1: C1-C2-C3-O4 2°; O4-C5-O6-H12 35°, 0.00
- 2: C1-C2-C3-O4 -141°; O4-C5-O6-H12 -83°, 0.49

C=C[C@@H]1O[C@H]1[S@@](C)=O

- 1: C1-C2-C3-O4 -143°; O4-C5-S6-C7 -58°, 0.00
- 2: C1-C2-C3-O4 -3°; O4-C5-S6-C7 -58°, 0.54
- 3: C1-C2-C3-O4 -143°; O4-C5-S6-C7 159°, 2.07
- 4: C1-C2-C3-O4 -1°; O4-C5-S6-C7 160°, 2.77

C=C[C@@H]1O[C@H]1[S@](C)=O

- 1: C1-C2-C3-O4 -3°; O4-C5-S6-C7 -72°, 0.00
- 2: C1-C2-C3-O4 108°; O4-C5-S6-C7 -70°, 1.39

C=C[C@@H]1O[C@H]1c1cccs1

- 1: C1-C2-C3-O4 1°; O4-C5-C6-C7 14°, 0.00
- 2: C1-C2-C3-O4 -140°; O4-C5-C6-C7 123°, 1.23
- 3: C1-C2-C3-O4 1°; O4-C5-C6-C7 131°, 1.75
- 4: C1-C2-C3-O4 110°; O4-C5-C6-C7 15°, 2.10

C=CC[C@@H]1O[C@@H]1Br

- 1: C1-C2-C3-C4 112°; C2-C3-C4-O5 156°, 0.00
- 2: C1-C2-C3-C4 -120°; C2-C3-C4-O5 -76°, 0.35
- 3: C1-C2-C3-C4 -117°; C2-C3-C4-O5 167°, 0.55
- 4: C1-C2-C3-C4 -12°; C2-C3-C4-O5 163°, 0.63
- 5: C1-C2-C3-C4 11°; C2-C3-C4-O5 -80°, 0.71

C=CC[C@@H]1O[C@H]1C(C)=O

- 1: C1-C2-C3-C4 -117°; C2-C3-C4-O5 -77°; O5-C6-C7-C8 13°, 0.00
- 2: C1-C2-C3-C4 117°; C2-C3-C4-O5 160°; O5-C6-C7-C8 13°, 0.03
- 3: C1-C2-C3-C4 11°; C2-C3-C4-O5 -79°; O5-C6-C7-C8 13°, 0.43
- 4: C1-C2-C3-C4 -117°; C2-C3-C4-O5 165°; O5-C6-C7-C8 15°, 0.52
- 5: C1-C2-C3-C4 115°; C2-C3-C4-O5 -81°; O5-C6-C7-C8 12°, 0.58